A distorted molecule, computed positions (Å), relaxed positions (Å), forces (meV/Å, ±9) and work on the way back, half of force times distance (meV). Atoms in the order of the SMILES, hydrogens last

# N#C[C@H](CN)Cc1ccc(Cl)cc1

atom	x (Å)	y (Å)	z (Å)	x0 (Å)	y0 (Å)	z0 (Å)	Fx (meV/Å)	Fy (meV/Å)	Fz (meV/Å)	work (meV)
N1	3.562	1.660	-1.828	3.571	1.656	-1.840	599	317	-193	3
C2	2.613	1.073	-1.546	2.611	1.080	-1.543	-837	-192	233	1
C3	1.367	0.396	-1.162	1.370	0.403	-1.152	-720	422	177	1
C4	0.118	1.183	-1.716	0.175	1.173	-1.720	4122	439	-1294	118
N5	0.117	2.505	-1.120	0.109	2.509	-1.143	-891	1055	-698	14
C6	1.303	0.257	0.378	1.326	0.253	0.382	1903	-459	-282	22
C7	0.151	-0.513	0.850	0.118	-0.521	0.828	-761	-537	-286	18
C8	-1.006	0.133	1.266	-1.028	0.139	1.272	-1696	-395	540	19
C9	-2.187	-0.575	1.625	-2.159	-0.571	1.657	2675	-406	-526	28
C10	-2.123	-1.989	1.581	-2.141	-1.958	1.596	-1819	2122	686	54
Cl11	-3.542	-2.842	2.060	-3.544	-2.851	2.076	-184	-332	60	2
C12	-1.015	-2.632	1.195	-1.013	-2.641	1.161	2766	-460	-1381	28
C13	0.141	-1.891	0.773	0.109	-1.914	0.780	-2297	-428	1148	46
H14	1.406	-0.596	-1.611	1.382	-0.590	-1.606	-181	-61	-1	2
H15	-0.714	0.636	-1.470	-0.731	0.634	-1.443	-2116	-1022	691	28
H16	0.262	1.162	-2.823	0.246	1.163	-2.812	-407	173	547	6
H17	-0.757	2.951	-1.442	-0.740	2.974	-1.435	683	-66	474	7
H18	0.872	3.115	-1.489	0.880	3.074	-1.475	-584	-850	246	17
H19	2.231	-0.259	0.679	2.236	-0.255	0.704	-276	83	-80	-2
H20	1.361	1.212	0.855	1.322	1.246	0.824	-171	729	43	15
H21	-1.008	1.210	1.306	-1.033	1.221	1.308	-35	178	17	1
H22	-3.023	-0.046	1.997	-3.045	-0.060	2.004	-804	231	159	8
H23	-0.978	-3.711	1.121	-1.016	-3.720	1.127	-110	44	143	2
H24	0.973	-2.438	0.450	0.993	-2.444	0.449	1143	-586	-426	13

Sum of the work: 453 meV. Energy above the relaxed shape: 447 meV